Computed conformers (isolated molecules, atoms numbered as in the SMILES, hydrogens last, from a machine-learned potential, ±0.1 kcal/mol):

CC(=O)[C@H]1CCCC[C@H]1S:

conformer	shape	energy above the lowest (kcal/mol)
1	C1-C2-C4-C5 40°; C8-C9-S10-H24 -165°; C2 on C4 equatorial; S10 on C9 axial	0.00
2	C1-C2-C4-C5 86°; C8-C9-S10-H24 58°; C2 on C4 axial; S10 on C9 equatorial	0.02
3	C1-C2-C4-C5 180°; C8-C9-S10-H24 74°; C2 on C4 equatorial; S10 on C9 axial	0.53
4	C1-C2-C4-C5 120°; C8-C9-S10-H24 -52°; C2 on C4 axial; S10 on C9 equatorial	2.19
5	C1-C2-C4-C5 -87°; C8-C9-S10-H24 177°; C2 on C4 axial; S10 on C9 equatorial	4.39

CC(=O)[C@H]1CCCC[C@@H]1S:

conformer	shape	energy above the lowest (kcal/mol)
1	C1-C2-C4-C5 89°; C8-C9-S10-H24 167°; C2 on C4 equatorial; S10 on C9 equatorial	0.00
2	C1-C2-C4-C5 109°; C8-C9-S10-H24 -53°; C2 on C4 equatorial; S10 on C9 equatorial	0.50
3	C1-C2-C4-C5 116°; C8-C9-S10-H24 69°; C2 on C4 equatorial; S10 on C9 equatorial	1.44
4	C1-C2-C4-C5 -80°; C8-C9-S10-H24 -68°; C2 on C4 equatorial; S10 on C9 equatorial	1.55
5	C1-C2-C4-C5 -76°; C8-C9-S10-H24 -173°; C2 on C4 equatorial; S10 on C9 equatorial	2.52

CC(=O)[C@H]1CCCC[C@H]1S(C)(=O)=O:

conformer	shape	energy above the lowest (kcal/mol)
1	C1-C2-C4-C5 92°; C8-C9-S10-C11 34°; C2 on C4 axial; S10 on C9 equatorial	0.00
2	C1-C2-C4-C5 16°; C8-C9-S10-C11 -124°; C2 on C4 equatorial; S10 on C9 axial	0.64
3	C1-C2-C4-C5 123°; C8-C9-S10-C11 -62°; C2 on C4 axial; S10 on C9 equatorial	2.04
4	C1-C2-C4-C5 113°; C8-C9-S10-C11 -161°; C2 on C4 axial; S10 on C9 equatorial	3.31
5	C1-C2-C4-C5 160°; C8-C9-S10-C11 87°; C2 on C4 equatorial; S10 on C9 axial	3.57

CC(=O)[C@H]1CCCC[C@@H]1S(C)(=O)=O:

conformer	shape	energy above the lowest (kcal/mol)
1	C1-C2-C4-C5 94°; C8-C9-S10-C11 130°; C2 on C4 equatorial; S10 on C9 equatorial	0.00
2	C1-C2-C4-C5 104°; C8-C9-S10-C11 76°; C2 on C4 equatorial; S10 on C9 equatorial	0.94
3	C1-C2-C4-C5 51°; C8-C9-S10-C11 69°; C2 on C4 axial; S10 on C9 axial	2.14
4	C1-C2-C4-C5 -59°; C8-C9-S10-C11 -77°; C2 on C4 equatorial; S10 on C9 equatorial	2.24
5	C1-C2-C4-C5 107°; C8-C9-S10-C11 -51°; C2 on C4 equatorial; S10 on C9 equatorial	2.75

CC(=O)N[C@H]1CCCC[C@H]1C(C)=O:

conformer	shape	energy above the lowest (kcal/mol)
1	C1-C2-N4-C5 175°; C2-N4-C5-C6 145°; C9-C10-C11-C12 -54°; N4 on C5 equatorial; C11 on C10 axial; hydrogen bond N4-H···O13 2.29 Å	0.00
2	C1-C2-N4-C5 -171°; C2-N4-C5-C6 93°; C9-C10-C11-C12 -49°; N4 on C5 equatorial; C11 on C10 axial; hydrogen bond N4-H···O13 2.15 Å	0.12
3	C1-C2-N4-C5 175°; C2-N4-C5-C6 155°; C9-C10-C11-C12 -75°; N4 on C5 equatorial; C11 on C10 axial	0.47
4	C1-C2-N4-C5 172°; C2-N4-C5-C6 79°; C9-C10-C11-C12 -145°; N4 on C5 axial; C11 on C10 equatorial; hydrogen bond N4-H···O13 2.29 Å	0.73

CC(=O)N[C@H]1CCCC[C@@H]1C(C)=O:

conformer	shape	energy above the lowest (kcal/mol)
1	C1-C2-N4-C5 168°; C2-N4-C5-C6 148°; C9-C10-C11-C12 -40°; N4 on C5 equatorial; C11 on C10 equatorial	0.00
2	C1-C2-N4-C5 -175°; C2-N4-C5-C6 -67°; C9-C10-C11-C12 85°; N4 on C5 equatorial; C11 on C10 equatorial	0.14
3	C1-C2-N4-C5 5°; C2-N4-C5-C6 114°; C9-C10-C11-C12 102°; N4 on C5 equatorial; C11 on C10 equatorial	2.30
4	C1-C2-N4-C5 -173°; C2-N4-C5-C6 82°; C9-C10-C11-C12 117°; N4 on C5 equatorial; C11 on C10 equatorial	2.39